Conformers of O=C(/C=C\CO)[C@@H]1CO1, computed (gas phase, atoms numbered as in the SMILES, hydrogens last, ±0.004 eV):

conformer  shape                                                                                                      energy above the lowest (eV)
1          O1-C2-C3-C4 18°; C3-C4-C5-O6 -71°; C4-C5-O6-H14 72°; O1-C2-C7-C8 -133°; hydrogen bond O6-H···O1 1.99 Å     0.000
2          O1-C2-C3-C4 -9°; C3-C4-C5-O6 65°; C4-C5-O6-H14 -73°; O1-C2-C7-C8 -129°; hydrogen bond O6-H···O1 1.95 Å     0.006
3          O1-C2-C3-C4 2°; C3-C4-C5-O6 179°; C4-C5-O6-H14 179°; O1-C2-C7-C8 -131°                                     0.036
4          O1-C2-C3-C4 -126°; C3-C4-C5-O6 -116°; C4-C5-O6-H14 70°; O1-C2-C7-C8 -122°; hydrogen bond O6-H···O9 2.10 Å  0.102